**Computed geometry (gas phase, Å, at the energy minimum)**

15
C4H8O2S
C -1.1263 1.5507 1.6549
H 1.8294 0.2629 -1.8837
H 1.2876 0.8729 0.3766
H -2.0568 2.0844 1.8288
O 0.9342 -1.5378 -1.5253
C 0.1493 -1.9017 -0.4219
H -0.2925 2.1755 1.9679
S -1.0327 1.2023 -0.1093
C 0.5182 0.2800 -0.1122
H 0.0885 0.2107 -2.2565
H -1.1313 0.6216 2.2178
H 0.4429 -2.8866 -0.0755
O 0.4407 -0.9532 0.5774
C 0.8652 -0.1205 -1.5630
H -0.9164 -1.8612 -0.6759
SMILES: CS[C@@H]1COCO1